Calculated bonds broken and formed (gas phase, 298.15 K, bond dissociation enthalpies in kcal/mol, ±0.5 kcal/mol):

CN(C)C(C)(C)CF + F → CC(C)(F)CF + CNC; broken C-N in CN(C)C(C)(C)CF 74.1, F-H in F 136.3; formed C-F in CC(C)(F)CF 115.1, N-H in CNC 93.8; ΔH 210.4 - 208.9 = 1.5 kcal/mol

CN(C)CC(C)(C)Br + S → CS + CC(Br)CN(C)C; broken C-C in CN(C)CC(C)(C)Br 86.9, S-H in S 90.9; formed C-S in CS 74.4, C-H in CC(Br)CN(C)C 96.6; ΔH 177.8 - 171.0 = 6.8 kcal/mol

CN(C)CC(C)(C)C + Br → CC(C)(C)CBr + CNC; broken C-N in CN(C)CC(C)(C)C 78.1, Br-H in Br 87.2; formed C-Br in CC(C)(C)CBr 72.3, N-H in CNC 93.8; ΔH 165.3 - 166.1 = -0.8 kcal/mol

CN(C)CC(C)(C)CO + CCl → C + CN(C)CC(C)(C)C(O)Cl; broken H-C in CN(C)CC(C)(C)CO 93.5, C-Cl in CCl 83.6; formed H-C in C 104.7, C-Cl in CN(C)CC(C)(C)C(O)Cl 85.0; ΔH 177.1 - 189.7 = -12.6 kcal/mol